# Tautomeric equilibria (computed, gas phase, 298.15 K, machine-learned potential, ±0.02 eV)

tautomer A	tautomer B	ΔH (A to B) (eV)	ΔG (A to B) (eV)	B at equilibrium (%)
C=CC1C(=O)OCC1N(C)C	C=CC1=C(O)OCC1N(C)C	0.692	0.685	<1
C#CNC(=O)N[Si](C)(C)C	C#CN=C(O)N[Si](C)(C)C	0.377	0.391	<1
C#CNC(=O)N[Si](C)(C)C	C#CNC(O)=N[Si](C)(C)C	0.877	0.868	<1
CC(=O)OC1CC(Br)CCC1=O	CC(=O)OC1CC(Br)CC=C1O	0.293	0.296	<1
CC(=O)OC1CC(Br)CCC1=O	CC(=O)OC1=C(O)CCC(Br)C1	0.387	0.380	<1
CC(=O)OC1CC(Br)CCC1=O	C=C(O)OC1=C(O)CCC(Br)C1	1.442	1.446	<1
CC(=O)OC1CC(Br)CCC1=O	C=C(O)OC1CC(Br)CC=C1O	1.573	1.584	<1
CC(=O)NN1CCOC(c2ccccc2)C1	C=C(O)NN1CCOC(c2ccccc2)C1	0.919	0.959	<1
CC(=O)NN1CCOC(c2ccccc2)C1	CC(O)=NN1CCOC(c2ccccc2)C1	0.181	0.213	<1
CC(C)CC(=O)N(C)C	CC(C)C=C(O)N(C)C	1.022	1.062	<1
C=CC1CC(NC(C)=O)C(=O)O1	C=CC1CC(N=C(C)O)=C(O)O1	1.585	1.615	<1
C=CC1CC(NC(C)=O)C(=O)O1	C=CC1CC(NC(=C)O)=C(O)O1	2.212	2.212	<1
C=CC1CC(NC(C)=O)C(=O)O1	C=CC1CC(N=C(C)O)C(=O)O1	0.483	0.549	<1
C=CC1CC(NC(C)=O)C(=O)O1	C=CC1CC(NC(=C)O)C(=O)O1	1.089	1.141	<1